# Calculated geometry (isolated molecules, Å, at the energy minimum)

44
C14H20ClFN6OSi
N 0.3182 -0.6322 4.2485
H -0.9200 -3.9295 0.4472
H 2.0818 1.9118 -3.4488
C -1.2187 -0.9951 -0.8193
H 0.7228 -3.9213 1.0649
C 2.2642 0.2963 0.1294
O -1.6396 3.3135 -3.4617
N 0.6729 -4.1298 -1.0118
H -3.0647 1.1319 4.5521
H 3.2400 0.5384 -0.2963
H -1.7284 3.5711 -1.0986
H -1.2901 0.0871 -0.7478
C -0.8777 2.9438 -0.8827
H 1.9427 -1.2749 -1.3461
H -2.1831 -1.4200 -0.5517
H 2.7710 0.6693 -2.4017
F 1.7432 -1.7824 2.9652
H 0.6082 1.7025 1.7200
H 2.3807 0.3583 1.2128
C 1.2296 1.3033 -0.2966
N -0.3371 2.7789 -3.2734
H -0.2989 1.9530 -3.8593
C 1.8764 -1.1407 -0.2634
C -0.2683 -1.0891 1.9665
C 1.8413 1.0984 -2.7638
Cl -0.9381 -1.3953 -2.5560
C 0.5741 -1.1517 3.0850
H -1.4628 4.1824 -3.8297
C -1.6758 0.0612 3.3502
H -3.7973 0.1565 3.2555
C 0.9899 1.6086 -1.6379
N -0.6170 2.6919 0.4021
H 1.3184 0.3260 -3.3327
N -1.4339 -0.4738 2.1347
C 0.4133 1.8938 0.6701
N -0.8495 0.0124 4.3907
C -2.9608 0.7983 3.5250
H 0.1166 -3.8530 -1.8098
C -0.1024 2.4375 -1.9230
C 0.1009 -3.5895 0.2288
H 0.6752 -5.1405 -0.9898
Si 0.1669 -1.7156 0.2312
H -2.9728 1.6582 2.8561
H 2.5889 -1.8498 0.1658
SMILES: Cc1nnc(F)c([Si@@](CN)(CCl)CCc2cncc(NO)c2C)n1

10
C3H3FN2S
S -1.1875 -0.7367 0.6575
N 0.0445 0.8657 -0.9072
H 2.3420 0.2345 -0.0336
H 1.7174 -0.1260 1.5853
C 1.6198 -0.3537 0.5254
C 0.2605 -0.0071 0.0283
F -3.3243 0.2366 -0.5602
C -2.0145 0.2684 -0.4728
N -1.2897 1.0300 -1.2042
H 1.8318 -1.4116 0.3815
SMILES: Cc1nnc(F)s1

16
C4H5F3N4
N -1.0835 -2.1556 -0.9568
N 1.2125 -1.5313 -0.9575
H -0.7601 -2.9602 -1.4706
C 1.5143 1.6697 0.7184
H -1.8990 -1.7390 -1.3752
C -0.0385 -1.2914 -0.7223
N -0.1900 -0.0689 -0.0916
F -1.6311 -0.1593 1.6693
F -1.2821 1.7268 0.7088
C -1.3729 0.4216 0.5018
N 1.9428 -0.4628 -0.4396
F -2.4177 0.1975 -0.2949
H 2.5994 1.6996 0.7206
C 1.1194 0.3919 0.0761
H 1.1536 1.7332 1.7433
H 1.1329 2.5284 0.1701
SMILES: Cc1nnc(N)n1C(F)(F)F